# Electron affinities of radicals, calculated (isolated molecules, 298.15 K, machine-learned potential, ±2 kJ/mol)

radical,anion,electron affinity (kJ/mol)
CC(=O)[CH]OC(=O)Cc1ccccc1,CC(=O)[CH-]OC(=O)Cc1ccccc1,196
[CH2]C(=O)COC(=O)Cc1ccccc1,[CH2-]C(=O)COC(=O)Cc1ccccc1,217
CC(=O)COC(=O)[CH]c1ccccc1,CC(=O)COC(=O)[CH-]c1ccccc1,226